Computed geometry (isolated molecules, Å, at the energy minimum)

28
C8H16O2SSi
H -1.385 1.561 -1.874
Si -0.151 -0.570 -1.628
H 0.912 2.924 4.126
C 0.575 2.564 3.156
H -2.377 -2.191 1.042
H 1.065 3.118 2.360
H 2.091 -0.801 -2.628
S 1.068 0.870 3.070
H 2.237 -0.573 -0.887
H -0.993 -2.566 -2.845
H 1.148 0.806 0.660
H -2.122 -1.215 -3.003
C -0.335 1.269 -1.912
H -2.361 -2.355 -0.794
H -0.916 -0.859 2.213
O 2.500 0.835 3.105
C -0.429 -0.502 1.310
C -0.908 -1.037 0.034
C -1.066 -1.485 -2.972
C -1.936 -1.906 0.093
H 0.201 1.866 -1.175
H 0.051 1.537 -2.897
O 0.300 0.140 4.036
H 1.757 -2.139 -1.528
C 0.565 0.382 1.466
H -0.506 2.625 3.078
C 1.650 -1.062 -1.664
H -0.633 -1.237 -3.942
SMILES: C=C(/C=C/S(C)(=O)=O)[Si](C)(C)C